## Electron affinities of radicals, computed (gas phase, 298.15 K, ±0.6 kcal/mol)

radical: anion, electron affinity (kcal/mol)
CC(C)c1cccc(O[CH]C(N)=O)c1: CC(C)c1cccc(O[CH-]C(N)=O)c1, 34.6
CC(C)c1cccc(OCC[O])c1: CC(C)c1cccc(OCC[O-])c1, 53.5
CC(C)c1cccc(OCC([NH])=O)c1: CC(C)c1cccc(OCC([NH-])=O)c1, 74.0